Calculated conformers (gas phase, atoms numbered as in the SMILES, hydrogens last, from a machine-learned potential, ±0.4 kJ/mol)

C[C@H](C#N)CF

conformer	shape	energy above the lowest (kJ/mol)
1	C1-C2-C5-F6 -62°	0.00
2	C1-C2-C5-F6 57°	3.32

COc1nc(C=O)cs1

conformer	shape	energy above the lowest (kJ/mol)
1	C1-O2-C3-N4 0°; N4-C5-C6-O7 179°	0.00
2	C1-O2-C3-N4 -1°; N4-C5-C6-O7 -1°	6.29
3	C1-O2-C3-N4 -180°; N4-C5-C6-O7 -180°	13.48
4	C1-O2-C3-N4 -180°; N4-C5-C6-O7 0°	23.66

COC(=O)[C@H](Br)CCc1ccc(F)cc1

conformer	shape	energy above the lowest (kJ/mol)
1	C1-O2-C3-O4 -3°; O2-C3-C5-Br6 -80°; C3-C5-C7-C8 -177°; C5-C7-C8-C9 58°; C7-C8-C9-C10 -103°	0.00
2	C1-O2-C3-O4 3°; O2-C3-C5-Br6 72°; C3-C5-C7-C8 -60°; C5-C7-C8-C9 -62°; C7-C8-C9-C10 -76°	2.68
3	C1-O2-C3-O4 -1°; O2-C3-C5-Br6 76°; C3-C5-C7-C8 -68°; C5-C7-C8-C9 73°; C7-C8-C9-C10 -106°	2.82
4	C1-O2-C3-O4 -3°; O2-C3-C5-Br6 -85°; C3-C5-C7-C8 -67°; C5-C7-C8-C9 178°; C7-C8-C9-C10 -82°	3.05
5	C1-O2-C3-O4 2°; O2-C3-C5-Br6 78°; C3-C5-C7-C8 -175°; C5-C7-C8-C9 59°; C7-C8-C9-C10 77°	3.17

COC(=O)CC(C)(C)C#C/C(=N/O)[C@]1(P(C)C)CN1

conformer	shape	energy above the lowest (kJ/mol)
1	C1-O2-C3-O4 1°; O2-C3-C5-C6 114°; C3-C5-C6-C7 -169°; C11-N12-O13-H31 179°; C10-C11-C14-P15 -87°	0.00
2	C1-O2-C3-O4 0°; O2-C3-C5-C6 173°; C3-C5-C6-C7 -176°; C11-N12-O13-H31 179°; C10-C11-C14-P15 -86°	0.40
3	C1-O2-C3-O4 -1°; O2-C3-C5-C6 -104°; C3-C5-C6-C7 55°; C11-N12-O13-H31 179°; C10-C11-C14-P15 -88°	3.36
4	C1-O2-C3-O4 -4°; O2-C3-C5-C6 -104°; C3-C5-C6-C7 -68°; C11-N12-O13-H31 180°; C10-C11-C14-P15 -90°	3.52
5	C1-O2-C3-O4 -1°; O2-C3-C5-C6 -102°; C3-C5-C6-C7 55°; C11-N12-O13-H31 179°; C10-C11-C14-P15 -87°	3.72